Computed vibrations of C#CCO/C=C\CF, C6H7FO (isolated molecules, harmonic)

Vibrational wavenumbers, cm⁻¹: 17, 48, 77, 179, 200, 296, 313, 330, 530, 559, 649, 686, 699, 759, 918, 944, 963, 996, 1032, 1053, 1132, 1169, 1257, 1287, 1316, 1388, 1400, 1459, 1501, 1521, 1727, 2178, 3044, 3067, 3129, 3135, 3171, 3211, 3463
Zero-point energy: 303.9 kJ/mol
Entropy at 298.15 K (vibrations below 60 cm^-1 counted as 60): 391.2 J/(mol K)
Rotational constants (GHz): 7.312, 0.778, 0.738